Calculated reaction energies (gas phase, 298.15 K, ±3 kJ/mol):

| reaction | heat of reaction (kJ/mol) | ΔG (kJ/mol) |
| --- | --- | --- |
| CO[SiH2]OC(F)(F)F + ClCl ⇌ FC(F)(F)O[SiH2]OCCl + Cl | -128.1 | -121.8 |
| O=C(O)CCCCCCl ⇌ CCCCCCl + O=C=O | -26.9 | -73.9 |
| O=C(O)CCCCCCl + C ⇌ CC(=O)O + CCCCCCl | 11.1 | -2.4 |
| O=C(O)CCCCCCl + C ⇌ CCCCC(=O)O + CCCl | 11.2 | 0.3 |
| O=C(O)CCCCCCl + ClCl ⇌ O=C(O)CCCC(Cl)CCl + Cl | -125.0 | -122.5 |